Computed vibrations (isolated molecules, harmonic)

C#C[C@H]1CC[C@@H](CO)[C@]2([C@@H](OC)[C@H]3CCCC[C@@H]3S)NCOC[C@@H]12, C19H31NO3S

Frequencies (harmonic, cm-1): 41, 60, 67, 83, 103, 111, 125, 135, 138, 145, 167, 174, 189, 193, 198, 204, 218, 230, 261, 294, 306, 317, 326, 337, 342, 346, 354, 373, 379, 408, 436, 445, 452, 466, 492, 501, 532, 543, 563, 600, 633, 642, 656, 660, 721, 742, 762, 795, 810, 821, 864, 884, 894, 903, 920, 936, 942, 951, 968, 974, 993, 1000, 1012, 1022, 1031, 1063, 1069, 1077, 1086, 1092, 1105, 1115, 1120, 1125, 1133, 1141, 1144, 1152, 1156, 1166, 1179, 1183, 1194, 1217, 1224, 1234, 1238, 1246, 1258, 1272, 1275, 1296, 1305, 1316, 1320, 1323, 1325, 1348, 1365, 1368, 1372, 1375, 1378, 1381, 1388, 1390, 1390, 1391, 1411, 1422, 1427, 1431, 1437, 1439, 1474, 1478, 1484, 1488, 1492, 1494, 1500, 1502, 1505, 1516, 1519, 1522, 1551, 2161, 2690, 2917, 2966, 2990, 3001, 3004, 3007, 3011, 3012, 3023, 3031, 3039, 3042, 3050, 3056, 3060, 3073, 3075, 3080, 3087, 3089, 3093, 3094, 3103, 3108, 3124, 3126, 3140, 3460, 3533, 3774
Zero-point energy: 303.9 kcal/mol
Entropy at 298.15 K (vibrations below 60 cm^-1 counted as 60): 663.6 J/(mol K)
Rotational constants (GHz): 0.282, 0.225, 0.191

C#C[C@H]1CC[C@@H](CO)[C@]2([C@@H](OC)[C@@H]3CCCC[C@H]3S)NCOC[C@@H]12, C19H31NO3S

Frequencies (harmonic, cm-1): 33, 52, 54, 76, 97, 114, 123, 133, 143, 156, 165, 179, 195, 206, 211, 238, 244, 252, 264, 268, 291, 317, 321, 333, 344, 353, 364, 390, 405, 415, 423, 435, 464, 478, 502, 510, 519, 552, 575, 634, 640, 645, 659, 681, 706, 724, 803, 809, 820, 842, 855, 875, 894, 900, 913, 929, 936, 952, 959, 972, 991, 1001, 1007, 1034, 1052, 1056, 1070, 1077, 1084, 1091, 1092, 1112, 1119, 1138, 1141, 1146, 1152, 1160, 1167, 1178, 1181, 1195, 1224, 1226, 1237, 1243, 1258, 1264, 1271, 1271, 1289, 1301, 1308, 1314, 1325, 1332, 1336, 1346, 1348, 1355, 1370, 1374, 1376, 1379, 1382, 1388, 1390, 1392, 1396, 1400, 1411, 1426, 1437, 1466, 1480, 1485, 1488, 1493, 1495, 1498, 1502, 1507, 1513, 1517, 1524, 1525, 1538, 2165, 2692, 2992, 3002, 3003, 3011, 3018, 3023, 3024, 3030, 3033, 3043, 3058, 3063, 3063, 3069, 3070, 3072, 3072, 3075, 3079, 3084, 3088, 3111, 3117, 3122, 3125, 3130, 3136, 3460, 3465, 3680
Zero-point energy: 304.7 kcal/mol
Entropy at 298.15 K (vibrations below 60 cm^-1 counted as 60): 660.1 J/(mol K)
Rotational constants (GHz): 0.311, 0.196, 0.187

C#C[C@H]1CC[C@@H](CSc2ccccc2)C1, C14H16S

Frequencies (harmonic, cm-1): 20, 24, 36, 51, 88, 110, 153, 165, 245, 275, 293, 336, 407, 410, 422, 489, 499, 510, 518, 606, 624, 642, 646, 705, 711, 748, 759, 786, 829, 858, 877, 894, 932, 979, 985, 990, 1003, 1007, 1017, 1039, 1045, 1076, 1088, 1095, 1122, 1140, 1151, 1173, 1195, 1206, 1237, 1255, 1281, 1288, 1300, 1305, 1319, 1331, 1343, 1358, 1384, 1393, 1465, 1473, 1493, 1494, 1513, 1517, 1622, 1632, 2170, 3025, 3028, 3037, 3042, 3053, 3066, 3092, 3098, 3106, 3121, 3179, 3184, 3193, 3200, 3209, 3464
Zero-point energy: 163.3 kcal/mol
Entropy at 298.15 K (vibrations below 60 cm^-1 counted as 60): 508.4 J/(mol K)
Rotational constants (GHz): 1.003, 0.264, 0.244